**Geometry, calculated (gas phase, Å, at the energy minimum)**

**C=C(CO/C=C/C=O)c1ccc([N+](=O)[O-])cc1, C12H11NO4**

Rotational constants (GHz): 0.915, 0.182, 0.158

28
C12H11NO4
O 6.09 0.28 -0.69
C 3.84 -0.15 -0.09
H -1.38 -0.01 3.29
C -2.37 -0.49 0.79
H 5.05 -1.22 -1.54
H 1.58 1.07 0.72
C 5.08 -0.38 -0.82
C -0.07 0.03 1.62
H -1.73 1.44 -2.50
C -1.12 0.11 0.58
H 0.43 -0.11 3.66
O 1.58 -0.93 0.22
N -4.18 0.44 -2.34
H 3.83 0.66 0.63
C -3.12 0.32 -1.33
C -1.89 0.91 -1.58
H 2.02 -0.03 2.03
H -4.35 -0.84 -0.01
C -0.90 0.79 -0.62
H 0.06 1.25 -0.82
C -0.36 -0.04 2.92
C 2.80 -0.96 -0.33
C -3.38 -0.38 -0.16
O -5.25 -0.11 -2.10
O -3.93 1.07 -3.35
H 2.88 -1.76 -1.05
C 1.35 0.10 1.18
H -2.55 -1.06 1.69

**C=C(CO/C=C/C=O)c1ccncc1, C11H11NO2**

Rotational constants (GHz): 1.104, 0.390, 0.369

25
C11H11NO2
C 0.39 -3.79 -0.02
C 1.86 2.15 -1.63
H 1.04 -2.16 1.89
H 0.42 0.74 -2.35
H -1.90 0.76 -2.10
C 1.69 2.83 0.53
C 0.05 1.29 -0.30
H 2.10 3.44 1.33
C -0.30 -2.56 0.32
H 1.27 -4.03 0.61
C -1.45 -0.11 1.22
C -2.03 0.28 -1.14
H 2.40 2.20 -2.56
C 0.74 1.34 -1.51
C 0.17 -1.83 1.34
C -1.16 0.47 -0.14
H -2.25 -0.86 1.15
H -1.77 0.67 1.91
H 0.10 2.05 1.73
N 2.34 2.90 -0.63
H -1.15 -2.28 -0.28
O 0.07 -4.53 -0.93
O -0.30 -0.68 1.85
C 0.57 2.05 0.75
H -2.90 -0.35 -1.01

**C=C(CO/C=C/CC#N)C(=O)O, C8H9NO3**

Rotational constants (GHz): 3.008, 0.322, 0.292

21
C8H9NO3
C 1.51 0.17 0.49
H -2.13 2.52 -2.31
H -0.55 -0.93 -0.73
C -2.98 0.19 -1.28
C 2.59 -1.56 1.93
H 2.85 -2.55 1.55
O -3.24 -0.87 -0.76
O -3.86 0.87 -2.02
H -1.10 -0.07 0.70
H -0.41 2.47 -1.60
C -1.38 2.01 -1.72
H -4.67 0.34 -2.03
O 0.53 0.76 -0.24
H 0.53 -1.58 1.15
C -1.66 0.85 -1.14
C 3.79 -0.73 1.88
C 1.44 -0.98 1.15
N 4.74 -0.07 1.84
H 2.41 0.77 0.47
C -0.70 0.07 -0.30
H 2.31 -1.69 2.98